## Computed enthalpies of isomers (gas phase, 298.15 K)

### C9H9BrO (±0.9 kJ/mol)

| isomer | enthalpy above the lowest of these (kJ/mol) |
| --- | --- |
| Oc1cccc(/C=C/CBr)c1 | 0.0 |
| Oc1cccc(/C=C\CBr)c1 | 3.5 |

### C17H22N2O (±1.3 kJ/mol)

| isomer | enthalpy above the lowest of these (kJ/mol) |
| --- | --- |
| CNC(C)(C)c1c(C)ccc2c1[C@@H](C#N)[C@H](C(C)=O)C2 | 0.0 |
| CNC(C)(C)c1c(C)ccc2c1[C@@H](C#N)[C@@H](C(C)=O)C2 | 6.4 |

### C7H4Br2ClN3O2S (±1.1 kJ/mol)

| isomer | enthalpy above the lowest of these (kJ/mol) |
| --- | --- |
| O=C(CBr)c1nc(Br)c(/C(S)=N/O)nc1Cl | 0.0 |
| O=C(CBr)c1nc(Br)c(/C(S)=N\O)nc1Cl | 15.8 |

### C13H19F3N2O (±1.2 kJ/mol)

| isomer | enthalpy above the lowest of these (kJ/mol) |
| --- | --- |
| CC(=O)[C@@H]1C[C@H]2[C@H](C(F)(F)F)CCN[C@@]23CCN[C@H]13 | 150.3 |
| CC(=O)[C@@H]1C[C@@H]2[C@@H](C(F)(F)F)CCN[C@]23CCN[C@@H]13 | 146.9 |
| CC(=O)[C@@H]1C[C@H]2[C@@H](C(F)(F)F)CCN[C@]23CCN[C@H]13 | 0.0 |
| CC(=O)[C@@H]1C[C@@H]2[C@@H](C(F)(F)F)CCN[C@@]23CCN[C@H]13 | 41.6 |

### C7H12O (±0.8 kJ/mol)

| isomer | enthalpy above the lowest of these (kJ/mol) |
| --- | --- |
| C1CO[C@@H]2CC[C@H]2C1 | 29.3 |
| C1CO[C@@H]2CC[C@@H]2C1 | 0.0 |

### C12H22O (±2 kJ/mol)

| isomer | enthalpy above the lowest of these (kJ/mol) |
| --- | --- |
| C=C[C@@H](CO)C[C@@H](C=C)C(C)(C)C | 101.9 |
| CO[C@@H]1CC[C@@H]2CCCCC[C@H]2C1 | 0.0 |